# Isomers, computed (gas phase, 298.15 K)

## C11H20BrF3N5OP (±0.014 eV)

{"isomer": "CO[C@@H](N(C)CP(C)C)[C@](C)(CBr)n1nnc(C(F)(F)F)n1", "relative_enthalpy_ev": 0.036}
{"isomer": "CO[C@@H](N(C)CP(C)C)[C@@](C)(CBr)n1nnc(C(F)(F)F)n1", "relative_enthalpy_ev": 0.000}

## C6H8FNO2 (±0.009 eV)

{"isomer": "CC(=O)O/C=C\\C=N/CF", "relative_enthalpy_ev": 0.221}
{"isomer": "CC(=O)O/C=C/C=N/CF", "relative_enthalpy_ev": 0.000}
{"isomer": "CC(=O)O/C=C\\C=N\\CF", "relative_enthalpy_ev": 0.021}
{"isomer": "CC(=O)O/C=C/C=N\\CF", "relative_enthalpy_ev": 0.182}

## C11H18O3S (±0.03 eV)

{"isomer": "COC(=O)[C@@H]1CC[C@H]1S[C@H]1CCCCO1", "relative_enthalpy_ev": 1.253}
{"isomer": "COC(=O)[C@@H]1[C@@H](CO)CC[C@@H]2CCS[C@H]21", "relative_enthalpy_ev": 0.000}
{"isomer": "CS(=O)(=O)[C@@]12CCO[C@@]13CCC[C@H]3CC2", "relative_enthalpy_ev": 0.662}